**Calculated reaction enthalpies from bond strengths (isolated molecules, 298.15 K, bond dissociation enthalpies in kcal/mol, from a machine-learned potential, ±0.4 kcal/mol)**

O=CCNCS + hydrogen chloride (Cl) -> O=CCNC(S)Cl + hydrogen ([H][H]): ΔH 15.2 kcal/mol
  broken: C-H in O=CCNCS 90.0, Cl-H in hydrogen chloride (Cl) 103.0
  formed: C-Cl in O=CCNC(S)Cl 73.7, H-H in hydrogen ([H][H]) 104.1